Tautomeric equilibria, calculated (isolated molecules, 298.15 K, ±0.02 to 0.04 eV):

tautomer A: tautomer B; ΔH (A to B) (eV); ΔG (A to B) (eV); B at equilibrium (%)
CCCC(N)COC(C)=O: C=C(O)OCC(N)CCC; 1.108; 1.153; <1
CC(=O)Nc1c[nH]c2cc(OC(C)=O)ccc12: C=C(O)Nc1c[nH]c2cc(OC(=C)O)ccc12; 2.234; 2.277; <1
CC(=O)Nc1c[nH]c2cc(OC(C)=O)ccc12: C=C(O)Oc1ccc2c(NC(C)=O)c[nH]c2c1; 1.041; 1.062; <1
CC(=O)Nc1c[nH]c2cc(OC(C)=O)ccc12: C=C(O)Oc1ccc2c(N=C(C)O)c[nH]c2c1; 1.539; 1.586; <1
CC(=O)Nc1c[nH]c2cc(OC(C)=O)ccc12: CC(=O)Oc1ccc2c(N=C(C)O)c[nH]c2c1; 0.490; 0.515; <1
CC(C)(C)c1nc(C(O)c2ccncc2)cc2[nH]nc(C=NO)c12: CC(C)(C)c1nc(C(O)c2ccncc2)cc2n[nH]c(CN=O)c12; 0.877; 0.847; <1
CC(C)(C)c1nc(C(O)c2ccncc2)cc2[nH]nc(C=NO)c12: CC(C)(C)c1[nH]c(C(O)c2ccncc2)cc2nnc(CN=O)c1-2; 1.347; 1.311; <1
CC(C)(C)c1nc(C(O)c2ccncc2)cc2[nH]nc(C=NO)c12: CC(C)(C)c1nc(C(O)c2ccncc2)cc2c1C(=CNO)N=N2; 0.559; 0.571; <1
CC(C)(C)c1nc(C(O)c2ccncc2)cc2[nH]nc(C=NO)c12: CC(C)(C)c1nc(C(O)c2ccncc2)cc2n[nH]c(C=NO)c12; -0.004; -0.002; 52
COCNC(=O)C(C=O)C[N+](=O)[O-]: COCN=C(O)C(=CO)C=[N+]([O-])O; 0.607; 0.666; <1
COCNC(=O)C(C=O)C[N+](=O)[O-]: COCNC(O)=C(C=O)C[N+](=O)[O-]; -0.060; 0.004; 47
COCNC(=O)C(C=O)C[N+](=O)[O-]: COCNC(=O)C(=CO)C[N+](=O)[O-]; -0.218; -0.162; >99
COCNC(=O)C(C=O)C[N+](=O)[O-]: COCN=C(O)C(C=O)C[N+](=O)[O-]; 0.453; 0.492; <1